Geometry and vibrations, computed (gas phase, Å, at the energy minimum)

**C[C@@H](CNC(=O)[C@@H]1CCCNC1)[C@H]1Cc2ccc(Cl)cc2S[C@@H]1C, C19H27ClN2OS**

51
C19H27ClN2OS
C 3.369 -2.508 0.917
C 2.065 -2.159 0.210
C 0.886 -2.649 1.064
N -0.412 -2.315 0.515
C -1.160 -1.284 1.001
O -0.873 -0.701 2.036
C -2.342 -0.874 0.151
C -1.944 0.334 -0.711
C -3.144 0.856 -1.491
C -4.305 1.152 -0.547
N -4.678 0.016 0.289
C -3.541 -0.506 1.032
C 1.935 -0.670 -0.143
C 2.018 0.261 1.074
C 1.363 1.573 0.759
C 0.480 2.175 1.654
C -0.176 3.359 1.346
C 0.046 3.935 0.102
Cl -0.785 5.397 -0.321
C 0.899 3.356 -0.822
C 1.566 2.174 -0.486
S 2.649 1.515 -1.706
C 2.954 -0.219 -1.186
C 2.962 -1.046 -2.464
H 4.237 -2.248 0.314
H 3.449 -1.980 1.868
H 3.418 -3.577 1.126
H 2.023 -2.719 -0.729
H 0.919 -2.213 2.060
H 0.962 -3.732 1.175
H -0.681 -2.708 -0.369
H -2.626 -1.701 -0.509
H -1.564 1.118 -0.050
H -1.131 0.068 -1.391
H -2.867 1.756 -2.043
H -3.461 0.109 -2.225
H -4.025 1.972 0.121
H -5.184 1.475 -1.104
H -5.068 -0.714 -0.294
H -3.215 0.255 1.744
H -3.865 -1.371 1.612
H 0.946 -0.538 -0.593
H 1.517 -0.174 1.936
H 3.069 0.416 1.337
H 0.285 1.686 2.598
H -0.858 3.820 2.044
H 1.040 3.812 -1.792
H 3.950 -0.233 -0.740
H 3.365 -2.042 -2.280
H 3.582 -0.574 -3.225
H 1.952 -1.138 -2.863

Frequencies (harmonic, cm-1): 11, 25, 28, 34, 59, 74, 98, 100, 120, 155, 161, 185, 187, 218, 225, 232, 239, 250, 275, 288, 299, 317, 338, 352, 368, 373, 404, 409, 426, 434, 451, 470, 480, 484, 518, 540, 551, 556, 576, 673, 713, 718, 730, 748, 755, 775, 820, 822, 834, 869, 870, 882, 884, 888, 917, 932, 946, 964, 970, 972, 982, 1009, 1031, 1046, 1059, 1082, 1087, 1100, 1112, 1119, 1129, 1132, 1140, 1161, 1167, 1169, 1179, 1187, 1216, 1221, 1234, 1247, 1266, 1272, 1281, 1297, 1306, 1320, 1322, 1332, 1341, 1349, 1354, 1370, 1373, 1383, 1384, 1391, 1402, 1405, 1414, 1415, 1419, 1424, 1479, 1481, 1488, 1490, 1493, 1496, 1498, 1504, 1507, 1508, 1510, 1512, 1549, 1605, 1631, 1731, 3002, 3012, 3014, 3021, 3024, 3028, 3032, 3034, 3035, 3050, 3051, 3056, 3070, 3077, 3092, 3102, 3108, 3112, 3114, 3115, 3116, 3125, 3192, 3196, 3215, 3504, 3637
Zero-point energy: 274.8 kcal/mol
Entropy at 298.15 K (vibrations below 60 cm^-1 counted as 60): 668.6 J/(mol K)
Rotational constants (GHz): 0.224, 0.190, 0.126

**C[C@@H](CNC(=O)[C@H]1CCCNC1)[C@H]1Cc2ccc(Cl)cc2S[C@@H]1C, C19H27ClN2OS**

51
C19H27ClN2OS
C -0.537 2.420 -2.224
C -0.104 2.437 -0.758
C -1.347 2.578 0.129
N -2.314 1.516 -0.068
C -2.521 0.525 0.836
O -1.930 0.488 1.907
C -3.520 -0.534 0.397
C -2.905 -1.448 -0.678
C -1.833 -2.354 -0.082
C -2.404 -3.129 1.104
N -2.985 -2.276 2.131
C -3.992 -1.378 1.586
C 0.764 1.225 -0.379
C 1.843 0.994 -1.459
C 3.053 0.228 -1.019
C 3.533 -0.889 -1.695
C 4.722 -1.503 -1.315
C 5.430 -0.989 -0.238
Cl 6.918 -1.739 0.238
C 4.962 0.103 0.481
C 3.774 0.706 0.082
S 3.077 2.053 0.972
C 1.377 1.373 1.031
C 1.341 0.071 1.821
H -1.232 3.236 -2.426
H 0.305 2.534 -2.903
H -1.035 1.480 -2.474
H 0.504 3.334 -0.590
H -1.095 2.567 1.186
H -1.828 3.532 -0.091
H -2.846 1.493 -0.919
H -4.382 -0.016 -0.035
H -2.502 -0.857 -1.503
H -3.707 -2.067 -1.091
H -1.459 -3.043 -0.842
H -0.983 -1.755 0.259
H -1.634 -3.748 1.564
H -3.188 -3.804 0.746
H -2.258 -1.703 2.542
H -4.841 -1.983 1.255
H -4.342 -0.729 2.387
H 0.117 0.341 -0.350
H 1.402 0.515 -2.333
H 2.199 1.982 -1.772
H 2.983 -1.274 -2.544
H 5.100 -2.364 -1.846
H 5.505 0.466 1.341
H 0.836 2.135 1.592
H 1.862 -0.723 1.285
H 0.304 -0.225 1.970
H 1.814 0.196 2.793

Frequencies (harmonic, cm-1): 14, 18, 26, 38, 51, 78, 90, 115, 129, 154, 176, 193, 202, 213, 220, 253, 263, 265, 279, 296, 316, 328, 337, 366, 385, 387, 407, 424, 429, 436, 460, 469, 490, 496, 508, 539, 565, 580, 644, 675, 684, 706, 730, 768, 776, 811, 815, 829, 831, 848, 859, 886, 888, 897, 901, 929, 940, 961, 964, 980, 991, 999, 1026, 1033, 1053, 1070, 1072, 1086, 1087, 1123, 1125, 1126, 1143, 1155, 1160, 1166, 1188, 1200, 1209, 1230, 1236, 1238, 1253, 1264, 1282, 1285, 1302, 1310, 1314, 1326, 1345, 1352, 1355, 1357, 1359, 1379, 1384, 1392, 1398, 1401, 1408, 1412, 1418, 1422, 1475, 1480, 1486, 1488, 1489, 1499, 1501, 1502, 1507, 1510, 1513, 1519, 1561, 1606, 1632, 1724, 3002, 3007, 3013, 3015, 3019, 3023, 3023, 3027, 3033, 3038, 3052, 3063, 3075, 3078, 3090, 3091, 3094, 3103, 3119, 3130, 3133, 3134, 3177, 3207, 3212, 3525, 3649
Zero-point energy: 275.0 kcal/mol
Entropy at 298.15 K (vibrations below 60 cm^-1 counted as 60): 663.1 J/(mol K)
Rotational constants (GHz): 0.335, 0.109, 0.096

**COC[P@@](C)c1cc([C@H](O)CN)cc(SC)n1, C11H19N2O2PS**

36
C11H19N2O2PS
C -3.500 -2.532 0.198
O -2.409 -2.113 -0.592
C -2.654 -0.852 -1.178
P -1.243 -0.386 -2.278
C -1.958 1.181 -2.915
C -0.086 0.303 -1.036
C 0.053 -0.244 0.232
C 1.015 0.288 1.097
C 1.225 -0.330 2.450
O 1.974 0.535 3.270
C 1.957 -1.666 2.316
N 2.263 -2.157 3.659
C 1.789 1.344 0.659
C 1.576 1.827 -0.640
S 2.573 3.175 -1.171
C 1.952 3.421 -2.838
N 0.675 1.325 -1.475
H -4.408 -2.621 -0.405
H -3.246 -3.504 0.611
H -3.689 -1.828 1.015
H -2.811 -0.090 -0.402
H -3.556 -0.888 -1.803
H -1.167 1.736 -3.413
H -2.375 1.801 -2.120
H -2.734 0.947 -3.643
H -0.575 -1.072 0.534
H 0.241 -0.518 2.901
H 2.362 -0.041 3.943
H 1.361 -2.353 1.710
H 2.897 -1.482 1.796
H 1.451 -2.590 4.078
H 2.993 -2.855 3.633
H 2.531 1.788 1.306
H 0.898 3.682 -2.817
H 2.533 4.242 -3.251
H 2.094 2.525 -3.434

Frequencies (harmonic, cm-1): 16, 32, 51, 55, 77, 94, 108, 110, 127, 145, 158, 167, 176, 192, 212, 238, 243, 254, 262, 272, 318, 333, 345, 384, 402, 434, 475, 551, 578, 595, 601, 680, 717, 745, 755, 756, 828, 835, 882, 888, 908, 913, 924, 925, 963, 983, 985, 988, 989, 1000, 1083, 1126, 1153, 1157, 1180, 1183, 1192, 1219, 1238, 1247, 1279, 1304, 1316, 1323, 1341, 1355, 1362, 1401, 1415, 1424, 1457, 1463, 1466, 1470, 1476, 1483, 1493, 1498, 1502, 1517, 1586, 1632, 1659, 2960, 2967, 2996, 3008, 3025, 3035, 3053, 3058, 3096, 3122, 3138, 3147, 3154, 3159, 3182, 3214, 3516, 3606, 3723
Zero-point energy: 185.6 kcal/mol
Entropy at 298.15 K (vibrations below 60 cm^-1 counted as 60): 619.3 J/(mol K)
Rotational constants (GHz): 0.327, 0.316, 0.169